## Isomers (calculated, gas phase, 298.15 K)

### C5H10OS (±1.4 kJ/mol)

isomer,enthalpy above the lowest of these (kJ/mol)
CCSCC(C)=O,0.0
CS/C=C(\C)CO,67.2
C=CCCOCS,110.6

### C16H13NO (±3 kJ/mol)

isomer,enthalpy above the lowest of these (kJ/mol)
Nc1ccc(-c2ccc(-c3ccco3)cc2)cc1,0.0
c1ccc2cc(COc3ccncc3)ccc2c1,0.0